Computed bond dissociation enthalpy by substituent (gas phase, 298.15 K, from a machine-learned potential, ±0.5 kcal/mol)

| substituent | molecule | product | bond dissociation enthalpy (kcal/mol) |
| --- | --- | --- | --- |
| dimethylphosphino | CP(C)C1CC(=O)NC1=O | CP(C)C1CC(=O)[N]C1=O + [H] | 117.3 |
| 2-oxopropyl | CC(=O)CC1CC(=O)NC1=O | CC(=O)CC1CC(=O)[N]C1=O + [H] | 121.9 |
| vinyl | C=CC1CC(=O)NC1=O | C=CC1CC(=O)[N]C1=O + [H] | 122.5 |
| isopropyl | CC(C)C1CC(=O)NC1=O | CC(C)C1CC(=O)[N]C1=O + [H] | 122.6 |
| silyl | O=C1CC([SiH3])C(=O)N1 | O=C1CC([SiH3])C(=O)[N]1 + [H] | 123.1 |
| cyanomethyl | N#CCC1CC(=O)NC1=O | N#CCC1CC(=O)[N]C1=O + [H] | 123.2 |
| propargyl | C#CCC1CC(=O)NC1=O | C#CCC1CC(=O)[N]C1=O + [H] | 123.2 |
| trifluoromethoxy | O=C1CC(OC(F)(F)F)C(=O)N1 | O=C1CC(OC(F)(F)F)C(=O)[N]1 + [H] | 123.3 |
| trifluoromethyl | O=C1CC(C(F)(F)F)C(=O)N1 | O=C1CC(C(F)(F)F)C(=O)[N]1 + [H] | 123.4 |
| difluoromethyl | O=C1CC(C(F)F)C(=O)N1 | O=C1CC(C(F)F)C(=O)[N]1 + [H] | 123.5 |
| nitro | O=C1CC([N+](=O)[O-])C(=O)N1 | O=C1CC([N+](=O)[O-])C(=O)[N]1 + [H] | 123.8 |
| methoxycarbonyl | COC(=O)C1CC(=O)NC1=O | COC(=O)C1CC(=O)[N]C1=O + [H] | 124.0 |

| substituent | molecule | product | bond dissociation enthalpy (kcal/mol) |
| --- | --- | --- | --- |
| tert-butyl | CC(C)(C)CC(Br)CCO | CC(C)(C)C[CH]CCO + [Br] | 69.4 |
| fluoro | OCCC(Br)CF | OCC[CH]CF + [Br] | 69.9 |
| 4-(trifluoromethyl)phenyl | OCCC(Br)Cc1ccc(C(F)(F)F)cc1 | OCC[CH]Cc1ccc(C(F)(F)F)cc1 + [Br] | 71.7 |
| ethyl | CCCC(Br)CCO | CCC[CH]CCO + [Br] | 72.0 |
| H | CC(Br)CCO | C[CH]CCO + [Br] | 72.0 |
| propynyl | CC#CCC(Br)CCO | CC#CC[CH]CCO + [Br] | 72.4 |
| cyclopropyl | OCCC(Br)CC1CC1 | OCC[CH]CC1CC1 + [Br] | 72.4 |
| 4-methoxyphenyl | COc1ccc(CC(Br)CCO)cc1 | COc1ccc(C[CH]CCO)cc1 + [Br] | 72.5 |
| benzyl | OCCC(Br)CCc1ccccc1 | OCC[CH]CCc1ccccc1 + [Br] | 72.8 |

| substituent | molecule | product | bond dissociation enthalpy (kcal/mol) |
| --- | --- | --- | --- |
| methoxy | C=CCCc1cccc(OC)c1 | [CH2]CC=C + COc1c[c]ccc1 | 102.8 |
| methyl | C=CCCc1cccc(C)c1 | [CH2]CC=C + Cc1c[c]ccc1 | 102.8 |
| amino | C=CCCc1cccc(N)c1 | [CH2]CC=C + Nc1c[c]ccc1 | 102.8 |
| methylthio | C=CCCc1cccc(SC)c1 | [CH2]CC=C + CSc1c[c]ccc1 | 102.9 |
| cyclopropyl | C=CCCc1cccc(C2CC2)c1 | [CH2]CC=C + [c]1cccc(C2CC2)c1 | 102.9 |
| H | C=CCCc1ccccc1 | [CH2]CC=C + [c]1ccccc1 | 102.9 |
| hydroxymethyl | C=CCCc1cccc(CO)c1 | [CH2]CC=C + OCc1c[c]ccc1 | 103.0 |
| acetyl | C=CCCc1cccc(C(C)=O)c1 | [CH2]CC=C + CC(=O)c1c[c]ccc1 | 103.3 |
| 2-oxopropyl | C=CCCc1cccc(CC(C)=O)c1 | [CH2]CC=C + CC(=O)Cc1c[c]ccc1 | 103.3 |
| ethynyl | C#Cc1cccc(CCC=C)c1 | C#Cc1c[c]ccc1 + [CH2]CC=C | 103.3 |
| chloro | C=CCCc1cccc(Cl)c1 | [CH2]CC=C + Clc1c[c]ccc1 | 103.4 |
| trifluoromethyl | C=CCCc1cccc(C(F)(F)F)c1 | [CH2]CC=C + FC(F)(F)c1c[c]ccc1 | 103.9 |